Geometry and vibrations, calculated (gas phase, Å, at the energy minimum)

C=CCCC(=N)OCN(C)C, C8H16N2O:

Harmonic vibrations (cm^-1): 39, 50, 70, 75, 102, 122, 188, 223, 239, 258, 262, 337, 392, 426, 434, 453, 557, 573, 648, 678, 847, 854, 866, 893, 930, 938, 978, 993, 1019, 1044, 1046, 1078, 1103, 1121, 1124, 1134, 1194, 1232, 1239, 1249, 1321, 1345, 1356, 1359, 1362, 1382, 1444, 1446, 1458, 1472, 1477, 1488, 1494, 1501, 1508, 1513, 1530, 1694, 1700, 2981, 2989, 3042, 3050, 3075, 3078, 3081, 3094, 3108, 3122, 3124, 3137, 3138, 3146, 3236, 3523
Zero-point energy: 626.7 kJ/mol
Entropy at 298.15 K (vibrations below 60 cm^-1 counted as 60): 473.1 J/(mol K)
Rotational constants (GHz): 1.517, 0.704, 0.589

27
C=CCCC(=N)OCN(C)C
H -1.8526 -0.9894 -1.4126
H 3.7076 -0.0215 0.1650
H 2.6124 -1.4124 0.2818
H -1.8276 0.9958 2.5962
C 1.4120 0.9791 -0.4996
C -0.2606 1.1147 1.1736
C -1.1494 0.3125 2.0845
H 0.7701 1.5551 -1.1629
H 1.9751 -1.4265 -2.7096
H 0.7458 -1.5599 -1.4388
C 1.3346 -0.8553 -2.0393
O 0.5558 0.3133 0.4732
H 3.7630 -1.2908 -1.0623
H -3.2914 0.1169 -1.7691
C -2.6459 -0.3534 -1.0416
N 2.1569 0.0225 -1.2264
H -2.5511 -1.3078 2.0430
H -0.5262 -0.1680 2.8407
C 3.1028 -0.7193 -0.4118
H -3.6119 0.4939 0.6047
H 0.6514 -0.2570 -2.6403
H -0.9162 2.8109 1.6274
N -0.2259 2.3772 1.0243
H 2.0738 1.6523 0.0411
C -1.9413 -0.7583 1.3232
C -2.8146 -0.1601 0.2653
H -1.2467 -1.4646 0.8704

N#Cc1nc(N)co1, C4H3N3O:

Harmonic vibrations (cm^-1): 138, 155, 226, 322, 376, 460, 556, 567, 626, 667, 710, 728, 751, 986, 1025, 1110, 1134, 1253, 1358, 1400, 1562, 1638, 1676, 2299, 3311, 3574, 3679
Zero-point energy: 193.1 kJ/mol
Entropy at 298.15 K (vibrations below 60 cm^-1 counted as 60): 339.9 J/(mol K)
Rotational constants (GHz): 6.870, 1.388, 1.156

11
N#Cc1nc(N)co1
H -1.7197 0.7288 -1.8681
H -0.4554 -2.2529 0.3888
C -0.5364 -0.2188 -0.5753
H -2.1748 -0.8480 -1.5741
O 0.7852 -0.7368 1.1154
C -0.1748 -1.2260 0.2650
N 0.1917 0.9106 -0.2625
N 2.6629 1.9762 2.0007
C 0.9393 0.5367 0.7282
C 1.8890 1.3328 1.4302
N -1.4071 -0.2027 -1.6482

NCc1nnncc1OCCCO, C7H12N4O2:

Harmonic vibrations (cm^-1): 42, 84, 104, 125, 145, 171, 204, 222, 237, 291, 325, 339, 359, 470, 497, 526, 585, 636, 658, 699, 773, 798, 818, 887, 904, 907, 927, 986, 997, 1003, 1015, 1056, 1087, 1112, 1118, 1136, 1173, 1244, 1249, 1265, 1275, 1318, 1322, 1357, 1392, 1404, 1419, 1437, 1458, 1476, 1485, 1505, 1512, 1516, 1594, 1604, 1658, 3033, 3042, 3050, 3053, 3077, 3095, 3108, 3114, 3207, 3486, 3569, 3592
Zero-point energy: 540.3 kJ/mol
Entropy at 298.15 K (vibrations below 60 cm^-1 counted as 60): 457.4 J/(mol K)
Rotational constants (GHz): 1.338, 0.586, 0.455

25
NCc1nnncc1OCCCO
H 0.6638 2.2328 0.1233
C 0.2860 -0.0103 -1.3773
C -1.6609 -0.8843 -0.3596
H -3.1749 0.1678 0.7533
C 1.5812 1.6589 0.0052
H -2.3329 -0.9941 -1.2119
H -2.9377 -1.5200 1.1961
H 2.6690 0.3821 1.1669
H 0.4013 -0.4759 1.7876
O -0.7663 0.2189 -0.5827
C -1.4885 -0.1604 2.0445
H -1.1901 0.8769 1.8803
H 1.8321 1.4704 2.0274
N 1.4449 -1.0514 -3.1682
N 2.5171 0.5636 -1.9348
H 2.4071 2.3402 -0.2022
N 1.7746 0.8557 1.2244
H -2.0289 -0.2028 2.9910
H -1.0619 -1.7879 -0.2465
C 1.4499 0.7266 -1.1601
H -0.4717 -1.5826 -2.6633
N 2.5036 -0.3087 -2.9378
O -0.3466 -0.9875 2.1377
C 0.3483 -0.9264 -2.4104
C -2.4185 -0.6016 0.9172

CC[C@@H]1C=C(Oc2ccccc2)C1, C12H14O:

Harmonic vibrations (cm^-1): 17, 43, 70, 113, 120, 197, 237, 256, 343, 361, 418, 431, 450, 474, 507, 602, 622, 699, 714, 761, 780, 802, 835, 843, 845, 924, 929, 953, 982, 983, 1000, 1003, 1021, 1043, 1068, 1088, 1093, 1111, 1171, 1180, 1180, 1197, 1217, 1240, 1260, 1287, 1315, 1328, 1347, 1356, 1395, 1415, 1479, 1489, 1495, 1507, 1512, 1529, 1640, 1646, 1677, 3024, 3032, 3035, 3057, 3064, 3106, 3113, 3116, 3186, 3194, 3205, 3212, 3215, 3225
Zero-point energy: 600.4 kJ/mol
Entropy at 298.15 K (vibrations below 60 cm^-1 counted as 60): 453.8 J/(mol K)
Rotational constants (GHz): 2.458, 0.343, 0.335

27
CC[C@@H]1C=C(Oc2ccccc2)C1
H 0.5897 0.1215 3.5458
H 0.6707 -1.3914 2.6651
H 2.0518 1.1700 1.7677
C -0.8773 -0.0809 -1.9605
H -0.6859 1.1011 0.8743
H -3.8533 -1.1504 -3.1371
H 2.3636 -1.3762 4.5014
O 0.3172 -0.6127 -1.5049
H 3.1860 -1.3920 2.9435
H 2.9021 -0.2037 -0.0746
C -3.2523 0.9051 -2.9879
H 2.1164 -1.6402 0.6322
C 1.9973 -0.5817 0.3996
C 2.5330 -0.8048 3.5901
H 3.0677 0.1060 3.8604
C -2.2356 1.7792 -2.6158
C -1.0402 1.2911 -2.1017
C -3.0695 -0.4657 -2.8465
C 1.2244 -0.4749 2.8860
C -1.8793 -0.9653 -2.3287
H -4.1782 1.2906 -3.3893
C 0.7125 -0.2142 -0.2742
H -0.2401 1.9576 -1.8152
C 0.2191 0.5338 0.7232
C 1.4438 0.2793 1.5885
H -2.3684 2.8454 -2.7316
H -1.7151 -2.0263 -2.2098

N#C[C@@H](N)CC(F)(F)F, C4H5F3N2:

Harmonic vibrations (cm^-1): 29, 95, 139, 190, 228, 270, 339, 364, 375, 531, 543, 574, 597, 681, 808, 861, 896, 982, 1040, 1132, 1135, 1197, 1244, 1289, 1309, 1371, 1403, 1427, 1485, 1671, 2284, 3082, 3093, 3147, 3504, 3590
Zero-point energy: 256.6 kJ/mol
Entropy at 298.15 K (vibrations below 60 cm^-1 counted as 60): 390.0 J/(mol K)
Rotational constants (GHz): 2.561, 1.134, 0.934

14
N#C[C@@H](N)CC(F)(F)F
H -0.3821 1.4509 0.4191
F 1.7641 0.4205 1.4976
H 0.2192 -1.2856 -0.7895
H 0.1566 1.1662 -1.2413
H -2.1003 -1.4620 -1.0821
F 2.3794 -0.0089 -0.5203
C 1.6192 0.8026 0.2279
C -0.4439 -0.6128 -0.2469
F 2.1241 2.0346 0.1189
C -0.6166 -1.1608 1.1163
C 0.1835 0.7795 -0.2253
H -2.3740 0.0131 -0.4608
N -0.8278 -1.5988 2.1655
N -1.7013 -0.5384 -0.9790

CP(C)[C@@H](F)C(C)(C)n1nnc(S)n1, C7H14FN4PS:

Harmonic vibrations (cm^-1): 44, 52, 85, 99, 153, 156, 195, 197, 197, 210, 225, 228, 242, 256, 276, 294, 310, 319, 355, 373, 432, 490, 506, 589, 619, 689, 712, 727, 740, 755, 843, 883, 912, 930, 944, 958, 969, 977, 1025, 1029, 1064, 1070, 1174, 1205, 1218, 1253, 1283, 1294, 1318, 1333, 1348, 1366, 1375, 1410, 1432, 1458, 1469, 1470, 1482, 1486, 1488, 1493, 1504, 1520, 2718, 3031, 3036, 3042, 3054, 3059, 3125, 3127, 3130, 3131, 3138, 3146, 3161, 3171
Zero-point energy: 571.7 kJ/mol
Entropy at 298.15 K (vibrations below 60 cm^-1 counted as 60): 527.3 J/(mol K)
Rotational constants (GHz): 0.827, 0.395, 0.343

28
CP(C)[C@@H](F)C(C)(C)n1nnc(S)n1
C 0.0074 0.3888 -1.2208
H -0.4189 -1.8346 -2.9743
C -1.0342 -0.5312 2.7133
N 0.2860 -0.5086 3.0010
H 1.1435 -2.6768 -3.0379
H 0.3661 -2.1193 0.8756
C 0.0934 1.3271 -0.0088
C 0.6588 -1.7151 -2.8747
H -1.3471 -1.7609 4.5707
H 1.5482 2.6151 0.9156
C -0.9843 2.4008 -0.0959
N -1.3327 0.1330 1.6050
C 0.1638 -2.2717 -0.1826
H -0.9058 -2.1989 -0.3719
H 0.5034 -3.2750 -0.4404
H 0.3061 0.9832 -2.0904
H 1.6209 2.5524 -0.8500
N 0.8428 0.1935 2.0401
N -0.1296 0.5609 1.2306
H -0.8426 2.9681 -1.0146
H 1.0189 -1.0256 -3.6376
H 2.2641 1.2127 0.1147
P 1.1305 -1.0990 -1.2100
S -2.2423 -1.3415 3.6704
C 1.4777 1.9585 0.0514
F -1.3219 0.0244 -1.4297
H -1.9756 1.9603 -0.1000
H -0.8966 3.0792 0.7510